**Bond strengths (calculated, gas phase, 298.15 K, some bonds left out, machine-learned potential, ±1.9 kJ/mol)**

Fc1cc(F)c(S)cn1:

bond	radicals formed	bond dissociation enthalpy (kJ/mol)
C-F	Fc1c[c]c(S)cn1 + [F]	529.1
C-F	[F] + Fc1c[c]ncc1S	527.3
C-H	Fc1[c]c(F)c(S)cn1 + [H]	491.0
C-H	Fc1cc(F)c(S)[c]n1 + [H]	457.3
C-S	Fc1[c]cnc(F)c1 + [SH]	378.0
S-H	Fc1cc(F)c([S])cn1 + [H]	339.2

CC(Br)C1CC1:

bond	radicals formed	bond dissociation enthalpy (kJ/mol)
C-H	CC(Br)C1[CH]C1 + [H]	456.1
C-H	CC(Br)[C]1CC1 + [H]	436.7
C-H	[CH2]C(Br)C1CC1 + [H]	418.0
C-C	C[CH]Br + [CH]1CC1	412.9
C-H	C[C](Br)C1CC1 + [H]	401.7
C-C	[CH3] + Br[CH]C1CC1	367.3
C-Br	C[CH]C1CC1 + [Br]	293.0

O=NC(S)CCCO:

bond	radicals formed	bond dissociation enthalpy (kJ/mol)
O-H	[O]CCCC(S)N=O + [H]	441.8
C-H	O=NC(S)C[CH]CO + [H]	418.7
C-H	O=NC(S)CC[CH]O + [H]	396.8
C-O	[CH2]CCC(S)N=O + [OH]	394.1
C-C	[CH2]C(S)N=O + [CH2]CO	372.4
S-H	O=NC([S])CCCO + [H]	367.1
C-C	[CH2]CC(S)N=O + [CH2]O	363.6
C-H	O=N[C](S)CCCO + [H]	280.0
C-C	O=N[CH]S + [CH2]CCO	248.2
C-S	O=N[CH]CCCO + [SH]	188.8
C-N	[N]=O + OCCC[CH]S	142.9